Calculated forces (±0.009 eV/Å), one bond to hydrogen stretched or pressed. Atoms in the order of the SMILES, hydrogens last

molecule	bond	relaxed length (Å)	length (Å)	force on H, away from its neighbour (eV/Å)	energy above the relaxed shape (eV)
CC(=O)/C=C\[C@@H]1C[C@@H]1c1ccco1	C12–H25	1.07	1.29	-4.41	0.58